Reaction enthalpies from bond strengths (calculated, gas phase, 298.15 K, bond dissociation enthalpies in kJ/mol, ±2 kJ/mol):

N#CCPCB(O)O + chlorine, ClCl → N#CCCl + OB(O)CPCl: ΔH -120 kJ/mol
  broken: C-P in N#CCPCB(O)O 283, Cl-Cl in chlorine, ClCl 242
  formed: C-Cl in N#CCCl 297, P-Cl in OB(O)CPCl 348